# Conformers, computed (isolated molecules, atoms numbered as in the SMILES, hydrogens last, ±0.1 kcal/mol)

## C[C@@H]1C[C@@](N)(/N=C/n2ccnn2)N[C@@H](/N=N/c2ccccc2)N1

| conformer | shape | energy above the lowest (kcal/mol) |
| --- | --- | --- |
| 1 | C3-C4-N5-H30 59°; C3-C4-N6-C7 104°; N6-C7-N8-C9 1°; N13-C14-N15-N16 -41°; N15-N16-C17-C18 -177°; C1 on C2 axial; N5 on C4 axial; N6 on C4 equatorial; N15 on C14 equatorial | 0.00 |
| 2 | C3-C4-N5-H30 58°; C3-C4-N6-C7 102°; N6-C7-N8-C9 1°; N13-C14-N15-N16 107°; N15-N16-C17-C18 -5°; C1 on C2 axial; N5 on C4 axial; N6 on C4 equatorial; N15 on C14 equatorial | 0.98 |
| 3 | C3-C4-N5-H30 57°; C3-C4-N6-C7 101°; N6-C7-N8-C9 0°; N13-C14-N15-N16 110°; N15-N16-C17-C18 9°; C1 on C2 axial; N5 on C4 axial; N6 on C4 equatorial; N15 on C14 equatorial | 1.03 |
| 4 | C3-C4-N5-H30 58°; C3-C4-N6-C7 105°; N6-C7-N8-C9 2°; N13-C14-N15-N16 155°; N15-N16-C17-C18 -166°; C1 on C2 axial; N5 on C4 axial; N6 on C4 equatorial; N15 on C14 equatorial | 1.62 |
| 5 | C3-C4-N5-H30 178°; C3-C4-N6-C7 66°; N6-C7-N8-C9 -2°; N13-C14-N15-N16 -180°; N15-N16-C17-C18 173°; C1 on C2 axial; N5 on C4 axial; N6 on C4 equatorial; N15 on C14 equatorial | 3.30 |

## C[C@@H]1C[C@@H](N)[C@@H](CCn2nccc2S)[C@H]1[C@@H](O)c1cc(S)ns1

| conformer | shape | energy above the lowest (kcal/mol) |
| --- | --- | --- |
| 1 | C3-C4-N5-H31 -53°; C4-C6-C7-C8 -60°; C6-C7-C8-N9 -55°; C7-C8-N9-N10 98°; C12-C13-S14-H40 91°; hydrogen bond O17-H···N5 1.82 Å | 0.00 |
| 2 | C3-C4-N5-H31 71°; C4-C6-C7-C8 -63°; C6-C7-C8-N9 174°; C7-C8-N9-N10 -89°; C12-C13-S14-H40 -94°; hydrogen bond N5-H···O17 2.15 Å | 6.31 |
| 3 | C3-C4-N5-H31 -179°; C4-C6-C7-C8 -76°; C6-C7-C8-N9 -47°; C7-C8-N9-N10 97°; C12-C13-S14-H40 90° | 6.75 |
| 4 | C3-C4-N5-H31 -69°; C4-C6-C7-C8 -66°; C6-C7-C8-N9 -59°; C7-C8-N9-N10 101°; C12-C13-S14-H40 102° | 7.39 |
| 5 | C3-C4-N5-H31 -60°; C4-C6-C7-C8 -58°; C6-C7-C8-N9 -57°; C7-C8-N9-N10 -52°; C12-C13-S14-H40 -6° | 8.40 |

## C[C@@H]1C[C@@H](N)[C@H](CCn2nccc2S)[C@H]1[C@H](O)c1cc(S)ns1

| conformer | shape | energy above the lowest (kcal/mol) |
| --- | --- | --- |
| 1 | C3-C4-N5-H31 48°; C4-C6-C7-C8 145°; C6-C7-C8-N9 -41°; C7-C8-N9-N10 102°; C12-C13-S14-H40 -103°; hydrogen bond O17-H···N10 1.89 Å | 0.00 |
| 2 | C3-C4-N5-H31 -56°; C4-C6-C7-C8 71°; C6-C7-C8-N9 167°; C7-C8-N9-N10 84°; C12-C13-S14-H40 -96°; hydrogen bond O17-H···N5 1.93 Å | 0.02 |
| 3 | C3-C4-N5-H31 -178°; C4-C6-C7-C8 68°; C6-C7-C8-N9 58°; C7-C8-N9-N10 -93°; C12-C13-S14-H40 90° | 1.75 |
| 4 | C3-C4-N5-H31 64°; C4-C6-C7-C8 157°; C6-C7-C8-N9 -54°; C7-C8-N9-N10 93°; C12-C13-S14-H40 95°; hydrogen bond O17-H···N10 1.93 Å | 2.28 |
| 5 | C3-C4-N5-H31 175°; C4-C6-C7-C8 168°; C6-C7-C8-N9 -67°; C7-C8-N9-N10 89°; C12-C13-S14-H40 89°; hydrogen bond O17-H···N10 1.89 Å | 3.67 |